## Computed conformers (isolated molecules, atoms numbered as in the SMILES, hydrogens last, from a machine-learned potential, ±0.1 kcal/mol)

### CC(=O)NCCC(=O)O

conformer: shape | ΔE (kcal/mol)
1: C1-C2-N4-C5 -176°; C2-N4-C5-C6 82°; N4-C5-C6-C7 63°; C5-C6-C7-O8 0°; C6-C7-O9-H18 -180° | 0.00
2: C1-C2-N4-C5 173°; C2-N4-C5-C6 -81°; N4-C5-C6-C7 -64°; C5-C6-C7-O8 1°; C6-C7-O9-H18 -180° | 0.03
3: C1-C2-N4-C5 -180°; C2-N4-C5-C6 -74°; N4-C5-C6-C7 -177°; C5-C6-C7-O8 4°; C6-C7-O9-H18 -180° | 2.35
4: C1-C2-N4-C5 -178°; C2-N4-C5-C6 80°; N4-C5-C6-C7 59°; C5-C6-C7-O8 -153°; C6-C7-O9-H18 177° | 2.37

### CC(C)c1ccc(C(C)(C)C)o1

1: C1-C2-C4-C5 120°; C6-C7-C8-C9 119° | 0.00
2: C1-C2-C4-C5 118°; C6-C7-C8-C9 0° | 0.26
3: C1-C2-C4-C5 62°; C6-C7-C8-C9 120° | 1.63

### COC(=O)[P@@H]C[N+](=O)[O-]

1: C1-O2-C3-O4 -2°; O2-C3-P5-C6 -142°; C3-P5-C6-N7 68°; P5-C6-N7-O8 150° | 0.00
2: C1-O2-C3-O4 5°; O2-C3-P5-C6 55°; C3-P5-C6-N7 59°; P5-C6-N7-O8 91° | 0.49
3: C1-O2-C3-O4 1°; O2-C3-P5-C6 -152°; C3-P5-C6-N7 -172°; P5-C6-N7-O8 140° | 0.95
4: C1-O2-C3-O4 -1°; O2-C3-P5-C6 37°; C3-P5-C6-N7 -179°; P5-C6-N7-O8 148° | 1.96

### C=CCCc1cccc(C)c1

1: C1-C2-C3-C4 -117°; C2-C3-C4-C5 -179°; C3-C4-C5-C6 -90° | 0.00
2: C1-C2-C3-C4 -117°; C2-C3-C4-C5 -179°; C3-C4-C5-C6 88° | 0.00
3: C1-C2-C3-C4 -117°; C2-C3-C4-C5 -179°; C3-C4-C5-C6 89° | 0.00
4: C1-C2-C3-C4 118°; C2-C3-C4-C5 63°; C3-C4-C5-C6 77° | 0.01
5: C1-C2-C3-C4 -118°; C2-C3-C4-C5 -64°; C3-C4-C5-C6 102° | 0.02